**Enthalpies of isomers (calculated, gas phase, 298.15 K)**

C5H10BN3O2S (±0.02 eV):

{"isomer": "CN[C@H](B(O)O)c1nc(C)ns1", "relative_enthalpy_ev": 0.000}
{"isomer": "CC(C)(C)OB(O)c1nnns1", "relative_enthalpy_ev": 1.250}

C13H22N2O4SSi (±0.04 eV):

{"isomer": "C[Si](C)(CC(=O)O)[C@H](CO)c1cc(O[C@H]2CCCN2)ns1", "relative_enthalpy_ev": 0.000}
{"isomer": "CCO[C@]1([Si](C)(C)C)CCC[C@H]1Oc1cnsc1[N+](=O)[O-]", "relative_enthalpy_ev": 4.450}

C18H18 (±0.012 eV):

{"isomer": "C1=C[C@H](c2ccccc2)[C@@H](c2ccccc2)CC1", "relative_enthalpy_ev": 0.000}
{"isomer": "C1=C[C@H](c2ccccc2)[C@H](c2ccccc2)CC1", "relative_enthalpy_ev": 0.043}

C6H8O (±0.014 eV):

{"isomer": "C=C=CC[C@H]1CO1", "relative_enthalpy_ev": 0.972}
{"isomer": "C#C[C@H](C)CC=O", "relative_enthalpy_ev": 0.000}

C6H10BrNO (±0.008 eV):

{"isomer": "CC(=O)NC/C=C/CBr", "relative_enthalpy_ev": 0.000}
{"isomer": "CC(=O)NC/C=C\\CBr", "relative_enthalpy_ev": 0.015}

C12H17NO2S (±0.03 eV):

{"isomer": "O=S(=O)(c1cccnc1)C1CCCCCC1", "relative_enthalpy_ev": 0.761}
{"isomer": "C[C@H](O)c1sccc1CC(=O)N1CCCC1", "relative_enthalpy_ev": 0.000}